Isomers (computed, gas phase, 298.15 K, ±0.3 kcal/mol)

C4H7BrO2:

isomer: enthalpy above the lowest of these (kcal/mol)
C[C@@H](CBr)C(=O)O: 0.0
CC(=O)O[C@@H](C)Br: 5.8

C13H22N2O3S:

CC(=O)[C@@H]1CO[C@@]2(OC[C@H]3CCSC3)CNCN[C@@H]12: 0.0
CC(=O)[C@@H]1CO[C@@]2(OC[C@@H]3CCSC3)CNCN[C@@H]12: 2.6
CC(=O)[C@@H]1CO[C@@]2(OC[C@@H]3CCSC3)CNCN[C@H]12: 5.0
CC(=O)[C@@H]1CO[C@@]2(OC[C@H]3CCSC3)CNCN[C@H]12: 6.2